**Bonds broken and formed, calculated (isolated molecules, 298.15 K, bond dissociation enthalpies in kJ/mol, from a machine-learned potential, ±2 kJ/mol)**

C=CSC(C=C)C(C)(C)C + Br → CC(C)(C)Br + C=CCSC=C; broken C-C in C=CSC(C=C)C(C)(C)C 284.8, Br-H in Br 364.7; formed C-Br in CC(C)(C)Br 297.3, C-H in C=CCSC=C 344.3; ΔH 649.5 - 641.6 = 7.9 kJ/mol